Interaction energies, computed (gas phase, molecules kept rigid in the shapes that they have in contact, zero with the same shapes far apart, ±0.1 kcal/mol)

C1CO1 and ClC(Cl)Cl, C···Cl

distance (Å)  interaction energy (kcal/mol)
3.33          -2.5
3.53          -5.0
3.73          -5.6
3.93          -5.3
4.13          -4.6
4.43          -3.5
4.73          -2.6
5.23          -1.6
5.73          -1.0
6.73          -0.4
7.73          -0.2
9.73          -0.1

C[C@@H](Br)C#N and C=C, Br···C

distance (Å)  interaction energy (kcal/mol)
3.40          -1.8
3.60          -3.0
3.80          -3.2
4.00          -3.1
4.20          -2.7
4.50          -2.2
4.80          -1.6
5.30          -1.0
5.80          -0.6
6.80          -0.3
7.80          -0.1
9.80          0.0